# Computed bonds broken and formed (gas phase, 298.15 K, bond dissociation enthalpies in kcal/mol, machine-learned potential, ±0.4 kcal/mol)

C#CC#C (ethynylacetylene) + C (methane) → C#CC#CC (propynylacetylene) + [H][H] (hydrogen)
Broken: C-H in C#CC#C (ethynylacetylene) 132.1, C-H in C (methane) 104.7
Formed: C-C in C#CC#CC (propynylacetylene) 126.0, H-H in [H][H] (hydrogen) 104.1
ΔH = 236.8 - 230.1 = 6.7 kcal/mol

C#CC#CC (propynylacetylene) + C (methane) → CC#CC + C#C (acetylene)
Broken: C-C in C#CC#CC (propynylacetylene) 162.6, C-H in C (methane) 104.7
Formed: C-C in CC#CC 125.1, C-H in C#C (acetylene) 133.2
ΔH = 267.3 - 258.3 = 9.0 kcal/mol